**Computed electron affinities of radicals (gas phase, 298.15 K, machine-learned potential, ±0.03 eV)**

radical: anion | electron affinity (eV)
[CH2]C(=O)Nc1cccc(CCN(C)C)c1: [CH2-]C(=O)Nc1cccc(CCN(C)C)c1 | 1.955
CC(=O)[N]c1cccc(CCN(C)C)c1: CC(=O)[N-]c1cccc(CCN(C)C)c1 | 2.667
[CH2]C(=O)Nc1cccc(CCS)c1: [CH2-]C(=O)Nc1cccc(CCS)c1 | 2.040
CC(=O)[N]c1cccc(CCS)c1: CC(=O)[N-]c1cccc(CCS)c1 | 2.804
CC(=O)Nc1cccc(CC[S])c1: CC(=O)Nc1cccc(CC[S-])c1 | 2.377
[CH2]C(=O)OCCc1cccc(C#N)c1: [CH2-]C(=O)OCCc1cccc(C#N)c1 | 2.178
[CH2]C(=O)OCCc1cccc(C(C)=O)c1: [CH2-]C(=O)OCCc1cccc(C(C)=O)c1 | 2.052
[CH2]C(=O)c1cccc(CCOC(C)=O)c1: [CH2-]C(=O)c1cccc(CCOC(C)=O)c1 | 2.315